Conformers, calculated (isolated molecules, atoms numbered as in the SMILES, hydrogens last, ±0.4 kJ/mol)

O=C(Cc1ccccc1)c1ncns1:

| conformer | shape | relative energy (kJ/mol) |
| --- | --- | --- |
| 1 | O1-C2-C3-C4 -96°; C2-C3-C4-C5 -107°; O1-C2-C10-N11 -174° | 0.0 |
| 2 | O1-C2-C3-C4 95°; C2-C3-C4-C5 97°; O1-C2-C10-N11 173° | 0.1 |
| 3 | O1-C2-C3-C4 0°; C2-C3-C4-C5 -89°; O1-C2-C10-N11 180° | 4.8 |
| 4 | O1-C2-C3-C4 -108°; C2-C3-C4-C5 52°; O1-C2-C10-N11 -5° | 19.2 |
| 5 | O1-C2-C3-C4 -100°; C2-C3-C4-C5 -122°; O1-C2-C10-N11 6° | 19.5 |

O=C(Cc1ccccc1)c1nnno1:

| conformer | shape | relative energy (kJ/mol) |
| --- | --- | --- |
| 1 | O1-C2-C3-C4 -100°; C2-C3-C4-C5 -103°; O1-C2-C10-N11 -167° | 0.0 |
| 2 | O1-C2-C3-C4 0°; C2-C3-C4-C5 -89°; O1-C2-C10-N11 180° | 5.7 |
| 3 | O1-C2-C3-C4 -108°; C2-C3-C4-C5 -113°; O1-C2-C10-N11 19° | 9.0 |
| 4 | O1-C2-C3-C4 110°; C2-C3-C4-C5 -66°; O1-C2-C10-N11 -23° | 9.1 |
| 5 | O1-C2-C3-C4 0°; C2-C3-C4-C5 -90°; O1-C2-C10-N11 1° | 14.8 |

O=C(Cc1ccccc1)n1ccc2c1CCC2:

| conformer | shape | relative energy (kJ/mol) |
| --- | --- | --- |
| 1 | O1-C2-C3-C4 -104°; C2-C3-C4-C5 -138°; O1-C2-N10-C11 180° | 0.0 |
| 2 | O1-C2-C3-C4 103°; C2-C3-C4-C5 134°; O1-C2-N10-C11 -178° | 0.0 |
| 3 | O1-C2-C3-C4 -101°; C2-C3-C4-C5 49°; O1-C2-N10-C11 177° | 0.1 |
| 4 | O1-C2-C3-C4 -98°; C2-C3-C4-C5 28°; O1-C2-N10-C11 2° | 1.0 |
| 5 | O1-C2-C3-C4 -99°; C2-C3-C4-C5 -152°; O1-C2-N10-C11 -3° | 1.7 |

O=C(Cc1ccccc1/C=N/OCCO)c1ccccc1:

| conformer | shape | relative energy (kJ/mol) |
| --- | --- | --- |
| 1 | O1-C2-C3-C4 -111°; C2-C3-C4-C5 -122°; C8-C9-C10-N11 43°; C10-N11-O12-C13 -157°; N11-O12-C13-C14 69°; hydrogen bond O15-H···O1 2.11 Å | 0.0 |
| 2 | O1-C2-C3-C4 21°; C2-C3-C4-C5 -110°; C8-C9-C10-N11 178°; C10-N11-O12-C13 177°; N11-O12-C13-C14 174° | 2.2 |
| 3 | O1-C2-C3-C4 21°; C2-C3-C4-C5 -111°; C8-C9-C10-N11 179°; C10-N11-O12-C13 -179°; N11-O12-C13-C14 -172° | 2.6 |
| 4 | O1-C2-C3-C4 14°; C2-C3-C4-C5 -120°; C8-C9-C10-N11 -142°; C10-N11-O12-C13 -168°; N11-O12-C13-C14 -53°; hydrogen bond O15-H···N11 2.04 Å | 5.5 |

O=C(Cc1ccccc1/C=N\OCCO)c1ccccc1:

| conformer | shape | relative energy (kJ/mol) |
| --- | --- | --- |
| 1 | O1-C2-C3-C4 19°; C2-C3-C4-C5 -74°; C8-C9-C10-N11 126°; C10-N11-O12-C13 -169°; N11-O12-C13-C14 -62°; hydrogen bond O15-H···N11 2.08 Å | 0.0 |
| 2 | O1-C2-C3-C4 -133°; C2-C3-C4-C5 -131°; C8-C9-C10-N11 48°; C10-N11-O12-C13 -179°; N11-O12-C13-C14 -166° | 5.7 |
| 3 | O1-C2-C3-C4 -8°; C2-C3-C4-C5 -102°; C8-C9-C10-N11 -44°; C10-N11-O12-C13 -177°; N11-O12-C13-C14 62°; hydrogen bond O15-H···N11 2.07 Å | 8.5 |
| 4 | O1-C2-C3-C4 -107°; C2-C3-C4-C5 31°; C8-C9-C10-N11 -87°; C10-N11-O12-C13 -178°; N11-O12-C13-C14 64°; hydrogen bond O15-H···N11 2.09 Å | 9.2 |

O=C(Cc1ccccc1O)c1ccc2ncccc2c1:

| conformer | shape | relative energy (kJ/mol) |
| --- | --- | --- |
| 1 | O1-C2-C3-C4 -81°; C2-C3-C4-C5 -113°; C8-C9-O10-H27 156°; O1-C2-C11-C12 -8°; hydrogen bond O10-H···O1 1.83 Å | 0.0 |
| 2 | O1-C2-C3-C4 -83°; C2-C3-C4-C5 -113°; C8-C9-O10-H27 157°; O1-C2-C11-C12 -7°; hydrogen bond O10-H···O1 1.83 Å | 0.0 |
| 3 | O1-C2-C3-C4 -82°; C2-C3-C4-C5 -113°; C8-C9-O10-H27 157°; O1-C2-C11-C12 171°; hydrogen bond O10-H···O1 1.82 Å | 1.6 |
| 4 | O1-C2-C3-C4 -84°; C2-C3-C4-C5 -113°; C8-C9-O10-H27 158°; O1-C2-C11-C12 170°; hydrogen bond O10-H···O1 1.83 Å | 1.7 |